# Enthalpies of homolysis (calculated, isolated molecules, 298.15 K, ±2 kJ/mol)

## Nc1cc(=O)cco1

bond: radicals formed | enthalpy of homolysis (kJ/mol)
- C-N: amino radical ([NH2]) + O=c1c[c]occ1 | 459
- N-H: [NH]c1cc(=O)cco1 + hydrogen atom ([H]) | 380
- C-H: Nc1[c]c(=O)cco1 + hydrogen atom ([H]) | 489
- C-H: Nc1cc(=O)[c]co1 + hydrogen atom ([H]) | 488
- C-H: Nc1cc(=O)c[c]o1 + hydrogen atom ([H]) | 474

## CN1C=CNC=C1

- C-N: methyl radical ([CH3]) + C1=CNC=C[N]1 | 193
- C-H: [CH2]N1C=CNC=C1 + hydrogen atom ([H]) | 374
- C-H: CN1[C]=CNC=C1 + hydrogen atom ([H]) | 411
- C-H: CN1C=[C]NC=C1 + hydrogen atom ([H]) | 412
- N-H: CN1C=C[N]C=C1 + hydrogen atom ([H]) | 257

## C=CS(=O)(=O)CCc1ccccc1

- C-S: vinyl radical ([CH]=C) + O=[S](=O)CCc1ccccc1 | 334
- C-S: C=C[S](=O)=O + [CH2]Cc1ccccc1 | 307
- C-C: [CH2]S(=O)(=O)C=C + benzyl radical ([CH2]c1ccccc1) | 341
- C-C: [CH2]CS(=O)(=O)C=C + phenyl radical ([c]1ccccc1) | 431
- C-H: [CH]=CS(=O)(=O)CCc1ccccc1 + hydrogen atom ([H]) | 464
- C-H: C=[C]S(=O)(=O)CCc1ccccc1 + hydrogen atom ([H]) | 467
- C-H: C=CS(=O)(=O)[CH]Cc1ccccc1 + hydrogen atom ([H]) | 417
- C-H: C=CS(=O)(=O)C[CH]c1ccccc1 + hydrogen atom ([H]) | 367
- C-H: C=CS(=O)(=O)CCc1[c]cccc1 + hydrogen atom ([H]) | 474
- C-H: C=CS(=O)(=O)CCc1c[c]ccc1 + hydrogen atom ([H]) | 472
- C-H: C=CS(=O)(=O)CCc1cc[c]cc1 + hydrogen atom ([H]) | 473

## CC1CCC(C#N)CC1C(=O)Nc1ccccn1

- C-C: methyl radical ([CH3]) + N#CC1CC[CH]C(C(=O)Nc2ccccn2)C1 | 379
- C-C: CC1CC[CH]CC1C(=O)Nc1ccccn1 + [C]#N | 504
- C-C: CC1[CH]CC(C#N)CC1 + O=[C]Nc1ccccn1 | 369
- C-N: CC1CCC(C#N)CC1[C]=O + [NH]c1ccccn1 | 375
- C-N: CC1CCC(C#N)CC1C([NH])=O + [c]1ccccn1 | 472
- C-H: [CH2]C1CCC(C#N)CC1C(=O)Nc1ccccn1 + hydrogen atom ([H]) | 427
- C-H: C[C]1CCC(C#N)CC1C(=O)Nc1ccccn1 + hydrogen atom ([H]) | 409
- C-H: CC1[CH]CC(C#N)CC1C(=O)Nc1ccccn1 + hydrogen atom ([H]) | 417
- C-H: CC1C[CH]C(C#N)CC1C(=O)Nc1ccccn1 + hydrogen atom ([H]) | 424
- C-H: CC1CC[C](C#N)CC1C(=O)Nc1ccccn1 + hydrogen atom ([H]) | 380
- C-H: CC1CCC(C#N)[CH]C1C(=O)Nc1ccccn1 + hydrogen atom ([H]) | 424
- C-H: CC1CCC(C#N)C[C]1C(=O)Nc1ccccn1 + hydrogen atom ([H]) | 398
- N-H: CC1CCC(C#N)CC1C(=O)[N]c1ccccn1 + hydrogen atom ([H]) | 441
- C-H: CC1CCC(C#N)CC1C(=O)Nc1[c]cccn1 + hydrogen atom ([H]) | 481
- C-H: CC1CCC(C#N)CC1C(=O)Nc1c[c]ccn1 + hydrogen atom ([H]) | 470
- C-H: CC1CCC(C#N)CC1C(=O)Nc1cc[c]cn1 + hydrogen atom ([H]) | 482
- C-H: CC1CCC(C#N)CC1C(=O)Nc1ccc[c]n1 + hydrogen atom ([H]) | 452

## CSCCc1cccc(C(C)C)c1

- C-S: methyl radical ([CH3]) + CC(C)c1cccc(CC[S])c1 | 310
- C-S: C[S] + [CH2]Cc1cccc(C(C)C)c1 | 310
- C-C: [CH2]SC + [CH2]c1cccc(C(C)C)c1 | 295
- C-C: [CH2]CSC + CC(C)c1c[c]ccc1 | 429
- C-C: CSCCc1c[c]ccc1 + isopropyl radical (C[CH]C) | 423
- C-C: C[CH]c1cccc(CCSC)c1 + methyl radical ([CH3]) | 324
- C-H: [CH2]SCCc1cccc(C(C)C)c1 + hydrogen atom ([H]) | 393
- C-H: CS[CH]Cc1cccc(C(C)C)c1 + hydrogen atom ([H]) | 392
- C-H: CSC[CH]c1cccc(C(C)C)c1 + hydrogen atom ([H]) | 367
- C-H: CSCCc1[c]ccc(C(C)C)c1 + hydrogen atom ([H]) | 471
- C-H: CSCCc1c[c]cc(C(C)C)c1 + hydrogen atom ([H]) | 470
- C-H: CSCCc1cc[c]c(C(C)C)c1 + hydrogen atom ([H]) | 471
- C-H: CSCCc1cccc([C](C)C)c1 + hydrogen atom ([H]) | 365
- C-H: [CH2]C(C)c1cccc(CCSC)c1 + hydrogen atom ([H]) | 425
- C-H: CSCCc1[c]c(C(C)C)ccc1 + hydrogen atom ([H]) | 470

## C[Si](C)(C)CC=NO

- C-Si: methyl radical ([CH3]) + C[Si](C)CC=NO | 388
- C-Si: C[Si](C)C + [CH2]C=NO | 330
- C-C: [CH2][Si](C)(C)C + [CH]=NO | 407
- N-O: C[Si](C)(C)CC=[N] + hydroxyl radical ([OH]) | 261
- C-H: [CH2][Si](C)(C)CC=NO + hydrogen atom ([H]) | 424
- C-H: C[Si](C)(C)[CH]C=NO + hydrogen atom ([H]) | 363
- C-H: C[Si](C)(C)C[C]=NO + hydrogen atom ([H]) | 434
- O-H: C[Si](C)(C)CC=N[O] + hydrogen atom ([H]) | 354

## NCN1CC(c2ccccc2)CC1=O

- C-N: amino radical ([NH2]) + [CH2]N1CC(c2ccccc2)CC1=O | 340
- C-N: [CH2]N + O=C1CC(c2ccccc2)C[N]1 | 379
- C-C: NCN1C[CH]CC1=O + phenyl radical ([c]1ccccc1) | 421
- N-H: [NH]CN1CC(c2ccccc2)CC1=O + hydrogen atom ([H]) | 424
- C-H: N[CH]N1CC(c2ccccc2)CC1=O + hydrogen atom ([H]) | 389
- C-H: NCN1[CH]C(c2ccccc2)CC1=O + hydrogen atom ([H]) | 385
- C-H: NCN1C[C](c2ccccc2)CC1=O + hydrogen atom ([H]) | 355
- C-H: NCN1CC(c2[c]cccc2)CC1=O + hydrogen atom ([H]) | 468
- C-H: NCN1CC(c2c[c]ccc2)CC1=O + hydrogen atom ([H]) | 471
- C-H: NCN1CC(c2cc[c]cc2)CC1=O + hydrogen atom ([H]) | 473
- C-H: NCN1CC(c2ccccc2)[CH]C1=O + hydrogen atom ([H]) | 400

## C#Cc1c[nH]c(OC)n1

- C-C: [C]#C + COc1n[c]c[nH]1 | 607
- C-O: C#Cc1c[nH][c]n1 + methoxy radical (C[O]) | 462
- C-O: C#Cc1c[nH]c([O])n1 + methyl radical ([CH3]) | 238
- C-H: [C]#Cc1c[nH]c(OC)n1 + hydrogen atom ([H]) | 527
- C-H: C#Cc1[c][nH]c(OC)n1 + hydrogen atom ([H]) | 507
- N-H: C#CC1=C[N]C(OC)=N1 + hydrogen atom ([H]) | 357
- C-H: C#Cc1c[nH]c(O[CH2])n1 + hydrogen atom ([H]) | 416